## Calculated electron affinities of radicals (isolated molecules, 298.15 K, ±0.02 eV)

radical                   anion                      electron affinity (eV)
OCc1ccc([S])s1            OCc1ccc([S-])s1            2.460
[O]Cc1ccc(S)s1            [O-]Cc1ccc(S)s1            2.475
[S]c1ccc(S)s1             [S-]c1ccc(S)s1             2.477
O=[N+]([O-])c1ccc([S])s1  O=[N+]([O-])c1ccc([S-])s1  3.217